A relaxed molecule, computed positions (Å). Atoms in the order of the SMILES, hydrogens last

OCCc1ccc(OC(F)(F)F)cc1

{"atoms": ["O", "C", "C", "C", "C", "C", "C", "O", "C", "F", "F", "F", "C", "C", "H", "H", "H", "H", "H", "H", "H", "H", "H"],
 "positions": [[1.118, -1.954, -2.745], [1.637, -2.474, -1.536], [0.62, -2.432, -0.398], [0.215, -1.023, -0.068], [0.961, -0.261, 0.833], [0.628, 1.06, 1.104], [-0.464, 1.618, 0.461], [-0.771, 2.965, 0.688], [-1.642, 3.208, 1.687], [-2.831, 2.643, 1.476], [-1.807, 4.515, 1.768], [-1.204, 2.762, 2.865], [-1.222, 0.896, -0.444], [-0.876, -0.427, -0.701], [0.906, -1.028, -2.602], [1.909, -3.506, -1.748], [2.544, -1.938, -1.239], [-0.255, -3.013, -0.693], [1.059, -2.909, 0.479], [1.809, -0.709, 1.336], [1.197, 1.653, 1.805], [-2.066, 1.362, -0.93], [-1.466, -1.008, -1.397]]}

Bonds of each atom but hydrogen, with their lengths:
O1: C2 1.415, H15 0.961
C2: O1 1.415, C3 1.527, H16 1.088, H17 1.095
C3: C2 1.527, C4 1.503, H18 1.091, H19 1.091
C4: C3 1.503, C5 1.396, C14 1.395
C5: C4 1.396, C6 1.389, H20 1.083
C6: C5 1.389, C7 1.385, H21 1.080
C7: C6 1.385, O8 1.400, C13 1.384
O8: C7 1.400, C9 1.347
C9: O8 1.347, F10 1.333, F11 1.320, F12 1.334
F10: C9 1.333
F11: C9 1.320
F12: C9 1.334
C13: C7 1.384, C14 1.391, H22 1.080
C14: C4 1.395, C13 1.391, H23 1.082

Aromatic bonds: C4:C5, C4:C14, C5:C6, C6:C7, C7:C13, C13:C14

Angles: O1–C2–C3 112°, C2–C3–C4 112°, C3–C4–C5 121°, C3–C4–C14 121°, C5–C4–C14 119°, C4–C5–C6 121°, C5–C6–C7 119°, C6–C7–O8 119°, C6–C7–C13 122°, O8–C7–C13 119°, C7–O8–C9 116°, O8–C9–F10 113°, O8–C9–F11 108°, O8–C9–F12 112°, F10–C9–F11 109°, F10–C9–F12 107°, F11–C9–F12 109°, C7–C13–C14 119°, C4–C14–C13 121°